Computed proton affinities (isolated molecules, 298.15 K, ±0.4 kcal/mol):

**CS(=O)C1CC(=O)N1**

| ion formed | atom | proton affinity (kcal/mol) |
| --- | --- | --- |
| CS(=[OH+])C1CC(=O)N1 | O | 207.8 |
| CS(=O)C1CC(=[OH+])N1 | O | 203.3 |

**COCC(=O)CCl**

| ion formed | atom | proton affinity (kcal/mol) |
| --- | --- | --- |
| COCC(=[OH+])CCl | O | 195.3 |
| C[OH+]CC(=O)CCl | O | 195.3 |

**NNC1(S)CSC1F**

| ion formed | atom | proton affinity (kcal/mol) |
| --- | --- | --- |
| [NH3+]NC1(S)CSC1F | N | 214.2 |
| N[NH2+]C1(S)CSC1F | N | 212.3 |
| NNC1(S)C[SH+]C1F | S | 193.8 |

**ClC1COC(Cl)C1**

| ion formed | atom | proton affinity (kcal/mol) |
| --- | --- | --- |
| ClC1C[OH+]C(Cl)C1 | O | 182.7 |

**NCCCCC=O**

| ion formed | atom | proton affinity (kcal/mol) |
| --- | --- | --- |
| [NH3+]CCCCC=O | N | 231.4 |

**NCC=CC1CC1**

| ion formed | atom | proton affinity (kcal/mol) |
| --- | --- | --- |
| [NH3+]CC=CC1CC1 | N | 221.4 |